**Calculated geometry (isolated molecules, Å, at the energy minimum)**

**O=C(Nc1nn[nH]n1)NS(=O)(=O)[C@@H](O)c1nn[nH]n1, C4H6N10O4S**

Rotational constants (GHz): 0.553, 0.298, 0.237

25
C4H6N10O4S
C 0.923 1.723 -1.696
O -0.858 -3.205 1.794
S 1.203 -1.857 0.942
N 0.965 0.438 -2.179
O 1.416 -1.245 2.215
C -0.580 -2.247 0.830
N 0.581 2.751 -2.462
N 1.395 -0.617 -0.138
H -3.035 1.031 2.492
N -1.535 -0.040 0.060
H 0.612 0.310 -3.114
C -1.375 -0.996 1.005
O 1.936 -2.993 0.527
O 0.681 -1.792 -1.967
N -2.492 0.489 1.841
N 1.069 3.391 -0.384
N -1.972 -0.685 2.145
N 1.226 2.088 -0.432
N 0.695 3.742 -1.586
H -0.831 -2.783 2.660
C 0.986 -0.744 -1.453
H 0.506 4.701 -1.826
H 1.461 0.314 0.271
N -2.253 0.903 0.614
H -0.726 -2.677 -0.158

**CS[C@@H]1CN1C(N)=O, C4H8N2OS**

Rotational constants (GHz): 3.761, 0.999, 0.906

16
C4H8N2OS
H 1.987 -0.975 -0.682
N -0.540 -1.342 2.200
H -0.584 -2.069 2.889
O 0.986 -2.518 0.988
H 1.412 0.697 1.036
H -1.536 0.839 -1.440
S -0.083 2.171 -0.078
H 0.794 -0.233 -1.865
C 1.093 -0.387 -0.840
H -0.381 1.763 -2.444
C -1.020 1.788 -1.565
H -1.317 -0.713 2.117
H -1.752 2.582 -1.680
C 0.739 0.620 0.190
N -0.012 -0.632 0.079
C 0.214 -1.592 1.094

**C[S@@](=O)CSSCS, C3H8OS4**

Rotational constants (GHz): 1.662, 0.582, 0.478

16
C3H8OS4
H 0.060 1.084 3.119
S -0.576 -1.013 -2.055
H -0.012 -2.789 -0.527
C -0.575 1.131 2.238
H -0.251 1.792 -1.358
S 1.664 -2.886 -2.182
C 0.553 -2.026 -1.055
C -0.770 1.541 -0.435
H 1.090 -1.390 -0.357
S -1.672 -0.007 -0.669
S 0.493 1.581 0.872
H -1.490 2.326 -0.198
H -1.341 1.894 2.369
H -1.014 0.157 2.033
O 1.410 0.434 0.664
H 2.432 -1.827 -2.458

**O=C(O[C@@H]1[C@@H]2CCC[C@@H]2[C@@H]1CCO)c1ccccc1, C16H20O3**

Rotational constants (GHz): 0.589, 0.240, 0.203

39
C16H20O3
H 3.115 -4.515 -2.345
H 2.508 -2.132 -2.740
H -1.043 0.150 -1.909
H -2.310 2.337 2.534
H -2.398 1.443 -3.456
C -1.943 1.669 1.752
C 1.646 -2.379 0.525
C 2.508 -4.478 -0.285
O 1.040 0.242 0.054
C 2.368 -2.590 -1.772
C -2.955 1.065 -1.633
O 1.597 0.108 -2.122
C -0.784 1.844 -0.625
C 0.669 1.613 -0.148
H -0.827 -0.191 1.706
H 0.332 2.114 3.317
H -3.498 1.641 -0.884
H -1.723 -0.082 -0.310
H 1.234 0.822 2.527
C -0.956 0.669 2.364
H 1.828 -4.146 1.724
H 1.427 2.080 -0.770
H 0.942 3.237 1.311
H -0.787 2.597 -1.413
H -2.813 1.187 1.307
C 1.841 -1.818 -0.737
C 2.703 -3.918 -1.544
C 1.492 -0.403 -1.033
H -1.495 3.512 0.667
C 0.354 1.458 2.445
H 1.238 -1.774 1.322
H -1.284 0.299 3.334
O -2.868 1.916 -2.767
C 0.365 2.323 1.187
C -1.128 2.492 0.750
H -3.550 0.177 -1.865
C -1.590 0.654 -1.106
C 1.979 -3.710 0.747
H 2.767 -5.513 -0.109

**CSCC(=O)Nc1cccc(C(N)=O)c1, C10H12N2O2S**

Rotational constants (GHz): 1.185, 0.247, 0.215

27
C10H12N2O2S
N 1.132 0.213 -0.517
H -0.331 0.850 -2.563
C -2.194 1.324 -1.609
S 3.603 -1.028 -1.719
H -2.689 1.569 -2.537
C -0.902 0.689 0.776
C -3.035 1.186 2.047
H 1.663 -2.457 -1.546
H 1.565 0.264 -1.428
O -4.102 1.770 2.083
C -0.216 0.600 -0.434
N -2.493 0.603 3.151
H -0.369 0.465 1.684
H 3.168 -3.321 -1.142
C -2.238 1.085 0.781
H 2.783 -2.945 -2.831
H 3.679 -1.484 0.643
C 1.904 -0.349 0.449
H -3.917 1.724 -0.366
C -0.868 0.919 -1.626
H -1.737 -0.049 3.080
C 3.335 -0.660 0.022
O 1.548 -0.579 1.590
C 2.711 -2.591 -1.806
H -3.067 0.583 3.974
H 3.951 0.210 0.251
C -2.886 1.409 -0.407

**NC(=O)/C(=N/[C@@]1(C=O)CC[C@@H]2C[C@]2(Cl)[C@H](Cl)C1)c1cnn[nH]1, C13H15Cl2N5O2**

Rotational constants (GHz): 0.393, 0.155, 0.146

37
C13H15Cl2N5O2
C -0.840 0.465 1.687
N 3.610 1.969 -2.938
C 0.301 1.632 -1.536
H 0.950 -1.660 0.773
C 2.741 0.608 -1.500
C 0.328 -1.129 0.053
H -1.001 -0.255 3.706
H -1.667 -1.240 -0.754
N 3.866 0.938 -2.171
C -0.527 2.514 -2.481
C 1.722 1.479 -1.865
Cl -0.621 -3.252 -1.292
C -0.973 -3.197 2.073
C -1.688 -2.407 1.024
H 1.533 1.987 1.039
H 0.362 -0.909 2.843
H 0.101 -3.274 1.970
N 2.341 2.292 -2.762
H -1.466 -4.081 2.446
H -0.705 1.456 2.128
H 0.868 -1.133 -0.891
H -2.451 3.016 -2.830
O 2.269 0.221 1.677
C 1.450 0.886 1.095
H -2.479 -1.878 2.955
H -2.187 1.884 -1.515
H 1.877 3.021 -3.290
N -0.377 1.144 -0.566
N -1.849 2.423 -2.291
C -1.543 -1.845 2.416
C -0.980 -1.870 -0.193
C -0.688 -0.635 2.735
O -0.013 3.238 -3.323
H 2.744 -0.223 -0.822
C 0.157 0.322 0.512
Cl -3.318 -2.957 0.619
H -1.846 0.451 1.265